## Calculated bond dissociation enthalpies (isolated molecules, 298.15 K, some bonds left out, from a machine-learned potential, ±2 kJ/mol)

### NCC(O)C(O)CC(F)F

bond  radicals formed                             bond dissociation enthalpy (kJ/mol)
C-N   amino radical, [NH2] + [CH2]C(O)C(O)CC(F)F  376
C-C   [CH2]N + O[CH]C(O)CC(F)F                    349
C-O   NC[CH]C(O)CC(F)F + hydroxyl radical, [OH]   413
C-C   NC[CH]O + O[CH]CC(F)F                       355
C-O   NCC(O)[CH]CC(F)F + hydroxyl radical, [OH]   411
C-C   NCC(O)[CH]O + [CH2]C(F)F                    378
C-C   [CH2]C(O)C(O)CN + F[CH]F                    409
C-F   NCC(O)C(O)C[CH]F + fluorine atom, [F]       511
N-H   [NH]CC(O)C(O)CC(F)F + hydrogen atom, [H]    423
C-H   N[CH]C(O)C(O)CC(F)F + hydrogen atom, [H]    395
C-H   NC[C](O)C(O)CC(F)F + hydrogen atom, [H]     398
O-H   NCC([O])C(O)CC(F)F + hydrogen atom, [H]     453
C-H   NCC(O)[C](O)CC(F)F + hydrogen atom, [H]     392
O-H   NCC(O)C([O])CC(F)F + hydrogen atom, [H]     451
C-H   NCC(O)C(O)[CH]C(F)F + hydrogen atom, [H]    432
C-H   NCC(O)C(O)C[C](F)F + hydrogen atom, [H]     430

### O=C1CC([N+](=O)[O-])CCN1[N+](=O)[O-]

bond  radicals formed                                               bond dissociation enthalpy (kJ/mol)
C-H   O=C1[CH]C([N+](=O)[O-])CCN1[N+](=O)[O-] + hydrogen atom, [H]  404
C-H   O=C1C[C]([N+](=O)[O-])CCN1[N+](=O)[O-] + hydrogen atom, [H]   398
C-H   O=C1CC([N+](=O)[O-])[CH]CN1[N+](=O)[O-] + hydrogen atom, [H]  423
C-H   O=C1CC([N+](=O)[O-])C[CH]N1[N+](=O)[O-] + hydrogen atom, [H]  402
C-N   O=C1C[CH]CCN1[N+](=O)[O-] + O=[N+][O-]                        250
N-N   O=C1CC([N+](=O)[O-])CC[N]1 + O=[N+][O-]                       188

### C=CC1CC(N(C)C)CO1

bond  radicals formed                             bond dissociation enthalpy (kJ/mol)
C-C   vinyl radical, [CH]=C + CN(C)C1C[CH]OC1     400
C-N   C=CC1C[CH]CO1 + C[N]C                       325
C-N   C=CC1CC([N]C)CO1 + methyl radical, [CH3]    327
C-H   [CH]=CC1CC(N(C)C)CO1 + hydrogen atom, [H]   466
C-H   C=[C]C1CC(N(C)C)CO1 + hydrogen atom, [H]    455
C-H   C=C[C]1CC(N(C)C)CO1 + hydrogen atom, [H]    325
C-H   C=CC1[CH]C(N(C)C)CO1 + hydrogen atom, [H]   417
C-H   C=CC1C[C](N(C)C)CO1 + hydrogen atom, [H]    382
C-H   [CH2]N(C)C1COC(C=C)C1 + hydrogen atom, [H]  390
C-H   C=CC1CC(N(C)C)[CH]O1 + hydrogen atom, [H]   393

### CC(C)c1cocc1Cl

bond  radicals formed                          bond dissociation enthalpy (kJ/mol)
C-C   methyl radical, [CH3] + C[CH]c1cocc1Cl   324
C-C   isopropyl radical, C[CH]C + Clc1[c]coc1  460
C-Cl  CC(C)c1[c]coc1 + chlorine atom, [Cl]     421
C-H   [CH2]C(C)c1cocc1Cl + hydrogen atom, [H]  427
C-H   C[C](C)c1cocc1Cl + hydrogen atom, [H]    372
C-H   CC(C)c1[c]occ1Cl + hydrogen atom, [H]    502
C-H   CC(C)c1co[c]c1Cl + hydrogen atom, [H]    507

### O=[N+]([O-])OC1CCCC1O

bond  radicals formed                                   bond dissociation enthalpy (kJ/mol)
C-O   [O][N+](=O)[O-] + OC1[CH]CCC1                     350
C-O   O=[N+]([O-])OC1[CH]CCC1 + hydroxyl radical, [OH]  392
C-H   O=[N+]([O-])OC1[CH]CCC1O + hydrogen atom, [H]     412
C-H   O=[N+]([O-])OC1C[CH]CC1O + hydrogen atom, [H]     411
C-H   O=[N+]([O-])OC1CC[CH]C1O + hydrogen atom, [H]     416
C-H   O=[N+]([O-])OC1CCC[C]1O + hydrogen atom, [H]      382
O-H   [O]C1CCCC1O[N+](=O)[O-] + hydrogen atom, [H]      448
N-O   O=[N+][O-] + [O]C1CCCC1O                          171

### CC(C)(C)Cc1ccccc1

bond  radicals formed                                               bond dissociation enthalpy (kJ/mol)
C-C   methyl radical, [CH3] + C[C](C)Cc1ccccc1                      365
C-C   tert-butyl radical, C[C](C)C + benzyl radical, [CH2]c1ccccc1  314
C-C   [CH2]C(C)(C)C + phenyl radical, [c]1ccccc1                    433
C-H   [CH2]C(C)(C)Cc1ccccc1 + hydrogen atom, [H]                    428
C-H   CC(C)(C)[CH]c1ccccc1 + hydrogen atom, [H]                     383
C-H   CC(C)(C)Cc1[c]cccc1 + hydrogen atom, [H]                      470
C-H   CC(C)(C)Cc1c[c]ccc1 + hydrogen atom, [H]                      470
C-H   CC(C)(C)Cc1cc[c]cc1 + hydrogen atom, [H]                      472

### CC(=O)NC1CN(C#N)CCO1

bond  radicals formed                                bond dissociation enthalpy (kJ/mol)
C-C   methyl radical, [CH3] + N#CN1CCOC(N[C]=O)C1    375
C-N   acetyl radical, C[C]=O + N#CN1CCOC([NH])C1     398
C-N   CC([NH])=O + N#CN1C[CH]OCC1                    404
C-N   CC(=O)NC1C[N]CCO1 + [C]#N                      456
C-H   [CH2]C(=O)NC1CN(C#N)CCO1 + hydrogen atom, [H]  412
N-H   CC(=O)[N]C1CN(C#N)CCO1 + hydrogen atom, [H]    454
C-H   CC(=O)N[C]1CN(C#N)CCO1 + hydrogen atom, [H]    396
C-H   CC(=O)NC1[CH]N(C#N)CCO1 + hydrogen atom, [H]   398
C-H   CC(=O)NC1CN(C#N)[CH]CO1 + hydrogen atom, [H]   401
C-H   CC(=O)NC1CN(C#N)C[CH]O1 + hydrogen atom, [H]   411